# Computed isomers (isolated molecules, 298.15 K)

## C11H13Cl (±0.9 kJ/mol)

| isomer | relative enthalpy (kJ/mol) |
| --- | --- |
| ClC[C@H]1C[C@H]1Cc1ccccc1 | 6 |
| ClC[C@H]1C[C@@H]1Cc1ccccc1 | 0 |

## C14H24BrNO (±3 kJ/mol)

| isomer | relative enthalpy (kJ/mol) |
| --- | --- |
| C[C@H]1C[C@H](Br)[C@H]1O[C@@H]1CNC[C@H]2CCCC[C@@H]21 | 0 |
| C#C[C@H]1C[C@H](C(C)C)NCC[C@]1(Br)COCC | 145 |